Calculated conformers of C#C[C@H]1CC[C@@H](C[C@H](C#C)NC(C)=O)C1 (gas phase, atoms numbered as in the SMILES, hydrogens last, ±0.004 eV):

conformer: shape | energy above the lowest (eV)
1: C5-C6-C7-C8 -63°; C6-C7-C8-C9 -66°; C7-C8-N11-C12 -80°; C8-N11-C12-C13 178° | 0.000
2: C5-C6-C7-C8 -174°; C6-C7-C8-C9 -173°; C7-C8-N11-C12 -102°; C8-N11-C12-C13 -175° | 0.002
3: C5-C6-C7-C8 -63°; C6-C7-C8-C9 -63°; C7-C8-N11-C12 -85°; C8-N11-C12-C13 -178° | 0.035
4: C5-C6-C7-C8 -174°; C6-C7-C8-C9 55°; C7-C8-N11-C12 -76°; C8-N11-C12-C13 180° | 0.051
5: C5-C6-C7-C8 -175°; C6-C7-C8-C9 56°; C7-C8-N11-C12 -75°; C8-N11-C12-C13 177° | 0.068